Calculated electron affinities of radicals (isolated molecules, 298.15 K, ±0.5 kcal/mol):

{"radical": "CCC1=N[N]CC1", "anion": "CCC1=N[N-]CC1", "electron_affinity_kcal_per_mol": 23.9}
{"radical": "[O]C1CNCOC1", "anion": "[O-]C1CNCOC1", "electron_affinity_kcal_per_mol": 49.9}
{"radical": "OC1C[N]COC1", "anion": "OC1C[N-]COC1", "electron_affinity_kcal_per_mol": 37.9}
{"radical": "[C]#CC(C#N)NC(=O)c1ccccc1", "anion": "[C-]#CC(C#N)NC(=O)c1ccccc1", "electron_affinity_kcal_per_mol": 90.1}
{"radical": "C#C[C](C#N)NC(=O)c1ccccc1", "anion": "C#C[C-](C#N)NC(=O)c1ccccc1", "electron_affinity_kcal_per_mol": 54.0}
{"radical": "C#CC(C#N)[N]C(=O)c1ccccc1", "anion": "C#CC(C#N)[N-]C(=O)c1ccccc1", "electron_affinity_kcal_per_mol": 87.4}